Computed length of the C=O bond by substituent (gas phase)

substituent: molecule, length of the C=O bond (Å)
- benzyl: O=C(NCO)OCCc1ccccc1, 1.209
- chloro: O=C(NCO)OCCl, 1.212
- ethyl: CCCOC(=O)NCO, 1.214
- phenyl: O=C(NCO)OCc1ccccc1, 1.214
- amino: NCOC(=O)NCO, 1.214